Tautomers (calculated, isolated molecules, 298.15 K, machine-learned potential, ±2 kJ/mol)

tautomer A: tautomer B | ΔH (A to B) (kJ/mol) | ΔG (A to B) (kJ/mol)
CSc1cc(C(N)=O)oc1OC(C)=O: CSc1cc(C(=N)O)oc1OC(C)=O | 49.1 | 52.2
CSc1cc(C(N)=O)oc1OC(C)=O: C=C(O)Oc1oc(C(=N)O)cc1SC | 162.1 | 166.4
CSc1cc(C(N)=O)oc1OC(C)=O: C=C(O)Oc1oc(C(N)=O)cc1SC | 112.6 | 113.4
O=C(O)CNB(O)O: OB(O)NC=C(O)O | 91.6 | 92.8
CP(C)CC(=O)C(O)C(=O)O: CP(C)C=C(O)C(=O)C(O)O | 97.9 | 94.8
CP(C)CC(=O)C(O)C(=O)O: CP(C)C=C(O)C(O)C(=O)O | 46.2 | 45.9
CP(C)CC(=O)C(O)C(=O)O: CP(C)CC(=O)C(O)=C(O)O | 49.0 | 49.6
CP(C)CC(=O)C(O)C(=O)O: CP(C)C=C(O)C(O)=C(O)O | 112.8 | 113.2
CC(=O)CC(=O)OCCCO: CC(O)=CC(=O)OCCCO | -7.9 | -5.8
CC(=O)CC(=O)OCCCO: C=C(O)C=C(O)OCCCO | 126.9 | 128.3
CC(=O)CC(=O)OCCCO: C=C(O)CC(=O)OCCCO | 43.6 | 45.4